# Computed bond lengths and angles of CS(=O)(=O)C[C@@H](CCC(=O)O)Cc1ccccc1 (gas phase, atoms numbered as in the SMILES, hydrogens last)

| bond | length (Å) |
| --- | --- |
| C1-S2 | 1.766 |
| S2=O3 | 1.438 |
| S2=O4 | 1.434 |
| S2-C5 | 1.780 |
| C5-C6 | 1.531 |
| C6-C7 | 1.539 |
| C7-C8 | 1.523 |
| C8-C9 | 1.502 |
| C9=O10 | 1.207 |
| C9-O11 | 1.345 |
| C6-C12 | 1.537 |
| C12-C13 | 1.503 |
| C13:C14 | 1.393 |
| C14:C15 | 1.392 |
| C15:C16 | 1.390 |
| C16:C17 | 1.393 |
| C17:C18 | 1.389 |
| C18:C13 | 1.397 |
| C1-H19 | 1.086 |
| C1-H20 | 1.087 |
| C1-H21 | 1.087 |
| C5-H22 | 1.090 |
| C5-H23 | 1.092 |
| C6-H24 | 1.092 |
| C7-H25 | 1.092 |
| C7-H26 | 1.090 |
| C8-H27 | 1.090 |
| C8-H28 | 1.092 |
| O11-H29 | 0.965 |
| C12-H30 | 1.090 |
| C12-H31 | 1.093 |
| C14-H32 | 1.083 |
| C15-H33 | 1.081 |
| C16-H34 | 1.081 |
| C17-H35 | 1.081 |
| C18-H36 | 1.083 |

| angle | value (degrees) |
| --- | --- |
| C1-S2-O3 | 107.9 |
| C1-S2-O4 | 108.2 |
| C1-S2-C5 | 103.3 |
| O3-S2-O4 | 119.7 |
| O3-S2-C5 | 109.0 |
| O4-S2-C5 | 107.6 |
| S2-C5-C6 | 113.8 |
| C5-C6-C7 | 111.1 |
| C5-C6-C12 | 109.6 |
| C7-C6-C12 | 112.6 |
| C6-C7-C8 | 114.0 |
| C7-C8-C9 | 112.3 |
| C8-C9-O10 | 126.0 |
| C8-C9-O11 | 111.8 |